# Reaction enthalpies from bond strengths (calculated, isolated molecules, 298.15 K, bond dissociation enthalpies in kJ/mol, ±2 kJ/mol)

O=CCCCCC1CC1 + [H][H] -> CCCCC=O + C1CC1: ΔH -33 kJ/mol
  broken: C-C in O=CCCCCC1CC1 412, H-H in [H][H] 435
  formed: C-H in CCCCC=O 425, C-H in C1CC1 455